Electron affinities of radicals, calculated (isolated molecules, 298.15 K, from a machine-learned potential, ±0.5 kcal/mol):

radical: anion | electron affinity (kcal/mol)
CC(C)(C)[C]1CC(=O)OC1=O: CC(C)(C)[C-]1CC(=O)OC1=O | 54.9
CC(C)(C)C1[CH]C(=O)OC1=O: CC(C)(C)C1[CH-]C(=O)OC1=O | 59.8
OCCCC1=NN=N[N]1: OCCCc1nnn[n-]1 | 98.6